# Calculated geometry and vibrations of NC(=O)[C@H](O)n1cc(N(CO)CNO)nc1Br, C7H12BrN5O4 (isolated molecules, Å, at the energy minimum)

29
C7H12BrN5O4
N -2.3194 3.1536 0.3985
C -2.7827 2.0911 -0.2801
O -3.8171 1.5012 -0.0293
C -1.9145 1.6174 -1.4624
O -2.5872 0.6210 -2.1350
N -0.6367 1.1330 -0.9592
C -0.4556 -0.0553 -0.2657
C 0.8630 -0.0550 0.1069
N 1.5761 -1.0335 0.7947
C 2.9833 -0.7614 0.9628
O 3.7259 -0.7854 -0.2349
C 1.2037 -2.3973 0.5003
N -0.0122 -2.7052 1.2530
O -0.2021 -4.1240 1.1415
N 1.4916 1.0959 -0.3212
C 0.5553 1.7695 -0.9381
Br 0.8047 3.4683 -1.6669
H -2.8142 3.4554 1.2179
H -1.4285 3.5640 0.1824
H -1.6907 2.4554 -2.1231
H -3.3751 0.4376 -1.5967
H -1.2466 -0.7646 -0.1188
H 3.3988 -1.5369 1.5997
H 3.0781 0.2065 1.4521
H 3.4711 0.0071 -0.7191
H 2.0282 -3.0543 0.7842
H 0.9829 -2.5479 -0.5586
H 0.2072 -2.5618 2.2343
H -1.0876 -4.1943 0.7806

Vibrational wavenumbers, cm⁻¹: 21, 33, 52, 53, 65, 95, 99, 126, 134, 145, 174, 211, 261, 277, 302, 320, 324, 334, 371, 404, 417, 447, 480, 499, 522, 550, 566, 633, 649, 668, 692, 701, 714, 746, 858, 897, 911, 960, 1006, 1007, 1052, 1064, 1093, 1110, 1120, 1170, 1174, 1184, 1235, 1268, 1281, 1307, 1334, 1377, 1383, 1388, 1394, 1412, 1420, 1438, 1460, 1478, 1485, 1496, 1504, 1525, 1624, 1639, 1778, 3028, 3076, 3081, 3081, 3141, 3306, 3474, 3588, 3643, 3724, 3787, 3841
Zero-point energy: 6.056 eV
Entropy at 298.15 K (vibrations below 60 cm^-1 counted as 60): 579.3 J/(mol K)
Rotational constants (GHz): 0.439, 0.247, 0.173